Tautomers (calculated, isolated molecules, 298.15 K, ±0.3 to 0.7 kcal/mol)

| tautomer A | tautomer B | ΔH (A to B) (kcal/mol) | ΔG (A to B) (kcal/mol) | B at equilibrium (%) |
| --- | --- | --- | --- | --- |
| C=C(O)OC1CCN(OC)CC1 | CON1CCC(OC(C)=O)CC1 | -26.4 | -27.3 | >99 |
| NCc1ncn[nH]1 | NCc1nnc[nH]1 | 5.7 | 5.5 | <1 |
| NCc1nc[nH]n1 | NCc1nnc[nH]1 | 4.1 | 4.2 | <1 |
| C=C(O)OCSSCc1ccc(C#N)cc1 | CC(=O)OCSSCc1ccc(C#N)cc1 | -26.7 | -27.2 | >99 |